## Calculated geometry (gas phase, Å, at the energy minimum)

35
C12H17BO4S
C 0.069 0.685 -1.578
C -1.238 0.318 -3.576
H -0.774 1.292 2.415
C -0.944 1.487 -1.021
H 0.706 -0.521 -3.226
H -1.849 3.926 -0.012
O 0.369 -4.248 3.182
H -1.879 0.419 1.348
C -2.096 1.678 -1.782
H 0.166 2.501 0.468
H -2.866 2.694 0.747
C -1.860 3.112 0.712
H -3.149 1.292 -3.608
O 1.995 1.293 -0.273
C -2.244 1.112 -3.045
H 3.687 -0.337 -0.377
H 0.998 -2.802 0.570
H 2.306 -3.787 1.234
H 3.337 -2.052 -0.756
H -2.899 2.283 -1.387
H 0.737 -1.138 3.073
C -0.087 0.098 -2.833
H -1.347 -0.127 -4.555
C -0.905 0.908 1.403
C -0.820 2.048 0.383
B 0.802 -3.040 2.729
O 0.396 -1.959 3.437
H -0.138 0.153 1.228
C 1.357 0.463 -0.866
O 1.763 -0.828 -0.982
H -1.648 3.531 1.695
C 2.968 -1.146 -0.287
H 0.688 -4.983 2.661
C 1.687 -2.907 1.413
S 2.711 -1.419 1.467
SMILES: CC(C)c1ccccc1C(=O)OCSCB(O)O

25
C8H7F3N4O2S
H 2.243 2.543 0.021
C -0.810 -2.506 -1.021
N 0.496 -4.256 -0.316
C -0.089 1.847 1.296
H 1.093 0.070 1.177
N 0.779 -2.114 0.669
F -3.055 -1.949 -1.508
H 1.791 4.258 -0.184
F -1.936 -2.970 -3.024
C -0.672 -0.241 0.209
F -1.500 -0.914 -2.606
O -1.781 0.148 -0.103
N -0.455 -3.780 -1.112
C 1.097 -3.399 0.501
C -0.219 -1.656 -0.071
C 0.113 2.907 0.211
C 1.561 3.336 0.343
H -0.129 2.485 -0.763
H -1.115 1.838 1.658
S 1.071 2.350 2.602
C -1.850 -2.075 -2.049
H -0.538 3.757 0.406
N 0.251 0.510 0.842
O 1.747 3.607 1.732
H 1.909 -3.796 1.092
SMILES: O=C(N[C@@H]1CCOS1)c1ncnnc1C(F)(F)F

35
C11H19BN2O2
H -2.740 0.147 -0.844
H 1.447 -2.275 -0.313
N 0.006 -1.538 3.270
H -2.474 -1.752 1.525
H 2.336 1.020 0.521
C -2.378 -1.517 0.462
C -0.221 0.583 0.526
H 0.800 2.735 2.923
H -3.077 -2.163 -0.072
H 0.256 2.031 -1.008
H 0.657 -0.696 -2.174
B 0.729 1.497 1.452
O 2.067 1.600 1.268
C 0.097 -0.937 0.711
H -0.875 -1.650 -1.069
C 1.106 0.175 -1.677
H -0.709 -2.866 0.187
H -1.911 1.899 0.717
H 2.201 -1.432 1.044
H 2.548 0.424 -3.273
H -1.787 0.728 2.000
C -0.959 -1.819 0.006
C 1.522 -1.310 0.201
N 2.075 -0.276 -0.676
C -2.708 -0.050 0.231
C -1.689 0.850 0.920
H 2.899 -0.642 -1.135
H -3.704 0.178 0.614
C 1.810 1.012 -2.726
C 0.004 0.968 -0.962
H -0.921 0.852 -1.529
O 0.141 2.233 2.438
H 1.090 1.400 -3.445
H 2.315 1.855 -2.255
C 0.045 -1.265 2.146
SMILES: C[C@@H]1C[C@@]2(B(O)O)CCCC[C@@]2(C#N)CN1

35
C11H19BN2O2
C -1.978 0.030 1.028
H -2.958 0.471 0.832
H -1.359 -0.716 -1.602
H -0.155 -3.279 -0.100
H -0.520 1.985 -2.324
C 0.861 0.436 1.755
H 2.047 -2.901 0.332
H 2.440 0.382 -0.560
H -2.255 -0.190 3.153
H 1.576 1.352 -2.736
H 0.873 1.525 1.859
H 2.313 -1.037 -2.567
O -0.391 -2.350 -0.060
H 0.632 -1.513 -2.318
C 0.476 0.080 0.304
N -1.001 3.229 0.319
H 0.155 0.110 3.768
C 1.278 -0.746 -2.744
H -0.087 -1.256 2.700
C -0.959 0.609 0.036
C -0.130 -0.163 2.751
C -0.968 2.077 0.212
H -2.335 0.746 -1.633
O 1.931 -1.952 0.385
H -2.056 -1.041 0.848
H 1.872 0.081 1.959
C 0.995 0.632 -2.157
N -0.415 0.979 -2.383
B 0.655 -1.501 0.185
H -1.628 1.374 2.668
C -1.334 0.360 -1.440
H 1.090 -0.729 -3.815
C -1.559 0.301 2.472
C 1.429 0.774 -0.688
H 1.463 1.838 -0.437
SMILES: C[C@@H]1C[C@@]2(B(O)O)CCCC[C@]2(C#N)CN1